# Calculated reaction enthalpies from bond strengths (gas phase, 298.15 K, bond dissociation enthalpies in kJ/mol, from a machine-learned potential, ±2 kJ/mol)

NC(=O)Nc1ccc(F)cc1 + ammonia (N) -> Nc1ccc(F)cc1 + urea (NC(N)=O); broken C-N in NC(=O)Nc1ccc(F)cc1 441.9, N-H in ammonia (N) 448.6; formed C-N in Nc1ccc(F)cc1 434.2, N-H in urea (NC(N)=O) 454.2; ΔH 890.5 - 888.4 = 2.1 kJ/mol